## Bond lengths and angles, computed (gas phase, atoms numbered as in the SMILES, hydrogens last)

### C=C(/C=C/F)CC

| bond | length (Å) |
| --- | --- |
| C1=C2 | 1.341 |
| C2-C3 | 1.462 |
| C3=C4 | 1.330 |
| C4-F5 | 1.343 |
| C2-C6 | 1.506 |
| C6-C7 | 1.520 |

| angle | value (degrees) |
| --- | --- |
| C1-C2-C3 | 118.9 |
| C1-C2-C6 | 123.1 |
| C3-C2-C6 | 117.9 |
| C2-C3-C4 | 124.2 |
| C3-C4-F5 | 120.8 |
| C2-C6-C7 | 115.4 |

### C=C(/C=C\F)CC

| bond | length (Å) |
| --- | --- |
| C1=C2 | 1.342 |
| C2-C3 | 1.463 |
| C3=C4 | 1.332 |
| C4-F5 | 1.344 |
| C2-C6 | 1.505 |
| C6-C7 | 1.528 |

| angle | value (degrees) |
| --- | --- |
| C1-C2-C3 | 118.3 |
| C1-C2-C6 | 120.9 |
| C3-C2-C6 | 120.8 |
| C2-C3-C4 | 129.7 |
| C3-C4-F5 | 123.9 |
| C2-C6-C7 | 112.3 |

### C=C(/C=C/F)CC#N

| bond | length (Å) |
| --- | --- |
| C1=C2 | 1.338 |
| C2-C3 | 1.458 |
| C3=C4 | 1.331 |
| C4-F5 | 1.339 |
| C2-C6 | 1.511 |
| C6-C7 | 1.460 |
| C7#N8 | 1.156 |

| angle | value (degrees) |
| --- | --- |
| C1-C2-C3 | 120.6 |
| C1-C2-C6 | 122.5 |
| C3-C2-C6 | 116.8 |
| C2-C3-C4 | 124.4 |
| C3-C4-F5 | 120.8 |
| C2-C6-C7 | 113.5 |
| C6-C7-N8 | 179.5 |